**Bond dissociation enthalpies, computed (isolated molecules, 298.15 K, some bonds left out, ±0.5 kcal/mol)**

OC1OC1OC(F)(F)F:

| bond | radicals formed | bond dissociation enthalpy (kcal/mol) |
| --- | --- | --- |
| C-F | OC1OC1O[C](F)F + fluorine atom ([F]) | 127.9 |
| C-O | hydroxyl radical ([OH]) + FC(F)(F)OC1[CH]O1 | 106.4 |
| C-H | O[C]1OC1OC(F)(F)F + hydrogen atom ([H]) | 104.8 |
| C-H | OC1O[C]1OC(F)(F)F + hydrogen atom ([H]) | 104.7 |
| C-O | OC1[CH]O1 + [O]C(F)(F)F | 104.4 |

COC(=O)C1=NCCO1:

| bond | radicals formed | bond dissociation enthalpy (kcal/mol) |
| --- | --- | --- |
| C-C | CO[C]=O + [C]1=NCCO1 | 102.4 |
| C-O | methoxy radical (C[O]) + O=[C]C1=NCCO1 | 100.4 |
| C-H | COC(=O)C1=NC[CH]O1 + hydrogen atom ([H]) | 95.3 |
| C-O | methyl radical ([CH3]) + [O]C(=O)C1=NCCO1 | 88.4 |
| C-H | COC(=O)C1=N[CH]CO1 + hydrogen atom ([H]) | 83.0 |